## Electron affinities of radicals (calculated, gas phase, 298.15 K, ±0.6 kcal/mol)

radical                            anion                               electron affinity (kcal/mol)
FC(F)(F)c1ccc(C2C=C[N]C=C2)cc1     FC(F)(F)c1ccc(C2C=C[N-]C=C2)cc1     43.3
COC[N]c1cccc(SC)c1                 COC[N-]c1cccc(SC)c1                 47.8
[CH2]C(=O)c1cccc(S(=O)(=O)NCCN)c1  [CH2-]C(=O)c1cccc(S(=O)(=O)NCCN)c1  56.5
CC(=O)c1cccc(S(=O)(=O)[N]CCN)c1    CC(=O)c1cccc(S(=O)(=O)[N-]CCN)c1    80.2